Isomers (calculated, gas phase, 298.15 K)

**C8H11NO4 (±0.2 kcal/mol)**

isomer                    enthalpy above the lowest of these (kcal/mol)
O=C(O)CC(=O)O/N=C/C1CCC1  0.0
O=C(O)CC(=O)O/N=C\C1CCC1  0.8

**C14H24N2OSSi (±0.8 kcal/mol)**

isomer                                                     enthalpy above the lowest of these (kcal/mol)
CSC[Si](C)(C)C1(NC(=O)c2cc[nH]c2)CCCC1                     0.0
C[Si](C)(C)c1ccc(CN[C@@H]2CC[C@H]3SCO[C@@H]23)[nH]1        16.0
C[C@@H]1CN[C@H]2S[C@@H]2[C@@H]1C#CC[Si](C)(C)[C@@H]1CNOC1  130.2

**C10H12O3S (±0.2 kcal/mol)**

isomer                            enthalpy above the lowest of these (kcal/mol)
CS(=O)(=O)[C@@H](O)/C=C/c1ccccc1  0.0
CS(=O)(=O)[C@@H](O)/C=C\c1ccccc1  2.2